Calculated geometry and vibrations of CO[C@@]1(O)C[C@H](CO)O[C@@H]1NC(=O)[C@H]1CCNCOCC1, C13H24N2O6 (isolated molecules, Å, at the energy minimum)

45
CO[C@@]1(O)C[C@H](CO)O[C@@H]1NC(=O)[C@H]1CCNCOCC1
H 1.13 3.16 -0.25
H -1.08 -0.92 -5.11
H 1.99 3.88 2.57
H -0.04 0.17 2.53
H -2.45 -0.13 -0.77
O 0.09 -2.16 -3.93
H -2.86 -4.27 -0.29
C 3.61 1.95 2.72
H -3.02 -0.94 -3.66
C 0.98 3.05 0.83
H 1.22 0.72 4.40
N 3.39 2.76 1.56
C 1.44 1.34 3.53
C 0.29 1.21 2.53
H 0.51 -1.36 -3.60
H 0.00 -2.70 -2.06
C -2.17 -3.82 0.42
H -2.09 -3.45 -2.64
O -1.38 -0.32 -2.54
H 0.38 -0.55 -0.31
O -1.56 1.90 0.18
O 2.68 0.90 2.99
C -0.56 1.21 0.24
C -2.36 -2.47 -2.25
C 2.22 3.61 1.54
H 4.56 1.44 2.61
C -2.08 -1.34 -3.25
O -0.21 -2.58 -1.12
C -1.19 -1.75 -4.41
H 1.54 2.37 3.89
H -1.62 -2.60 -4.94
C -1.52 -2.08 -1.03
H -2.55 -3.93 1.43
H -3.41 -2.48 -1.96
H 3.51 2.24 0.70
O -2.05 -2.42 0.20
C 0.64 1.59 1.09
H 2.48 4.55 1.04
C -1.52 -0.55 -1.14
H -0.55 1.82 2.87
H -1.20 -4.31 0.34
H 1.49 0.96 0.80
N -0.44 0.03 -0.43
H 3.65 2.61 3.59
H 0.11 3.66 1.07

Frequencies (harmonic, cm-1): 8, 25, 40, 45, 73, 101, 101, 122, 130, 163, 172, 183, 195, 206, 219, 245, 254, 284, 298, 326, 332, 364, 373, 380, 422, 437, 448, 491, 532, 553, 564, 569, 594, 627, 658, 671, 713, 736, 753, 766, 775, 818, 844, 868, 870, 909, 921, 945, 968, 1004, 1004, 1018, 1025, 1039, 1050, 1068, 1075, 1081, 1103, 1121, 1128, 1145, 1155, 1172, 1183, 1187, 1198, 1204, 1223, 1226, 1235, 1236, 1275, 1280, 1288, 1305, 1317, 1338, 1341, 1350, 1358, 1374, 1380, 1389, 1397, 1404, 1407, 1410, 1423, 1424, 1435, 1438, 1483, 1484, 1492, 1493, 1495, 1505, 1506, 1507, 1515, 1523, 1537, 1547, 1755, 3022, 3023, 3027, 3030, 3031, 3034, 3041, 3052, 3054, 3070, 3074, 3084, 3087, 3089, 3103, 3109, 3119, 3124, 3130, 3158, 3562, 3619, 3667, 3798
Zero-point energy: 1024 kJ/mol
Entropy at 298.15 K (vibrations below 60 cm^-1 counted as 60): 624.8 J/(mol K)
Rotational constants (GHz): 0.541, 0.149, 0.139